Computed positions (nm) and forces (kJ/mol/nm, ±9), distorted molecules. Atoms in the order of the SMILES, hydrogens last

## O=CC[C@@H](CBr)OC(F)(F)F

Energy above the relaxed shape: 264.7 kJ/mol

atom x y z Fx Fy Fz
O1 -0.2267 -0.0198 -0.1619 -3029 10002 -9239
C2 -0.1828 -0.0820 -0.0854 -2868 -13677 7321
C3 -0.0828 -0.1104 0.0075 3471 1941 1317
C4 0.0042 0.0128 -0.0048 1312 83 922
C5 -0.0597 0.1419 0.0414 -43 -5 73
Br6 -0.1220 0.1333 0.2251 9 -13 -43
O7 0.1230 -0.0128 0.0731 201 152 -39
C8 0.2387 0.0104 0.0105 82 15 75
F9 0.2559 -0.0688 -0.0962 -21 -1 -6
F10 0.2488 0.1363 -0.0343 -15 19 -17
F11 0.3373 -0.0119 0.0950 20 -7 -8
H12 -0.2705 -0.1946 -0.0736 1615 1241 340
H13 -0.0242 -0.1990 -0.0179 -354 60 -323
H14 -0.1162 -0.1240 0.1105 -448 93 -322
H15 0.0317 0.0270 -0.1094 62 -9 -43
H16 0.0119 0.2231 0.0376 6 4 -26
H17 -0.1462 0.1645 -0.0200 1 98 18

Bond to hydrogen, length, relaxed length, force on H away from its neighbour:
C2–H12 0.1432 0.1102 -1937
C3–H13 0.1092 0.1092 -163
C3–H14 0.1091 0.1091 -178
C4–H15 0.1091 0.1091 56
C5–H16 0.1083 0.1083 8
C5–H17 0.1085 0.1085 9

## C[S@@](=O)[C@](O)(C#N)C[Si](C)(C)C

Energy above the relaxed shape: 124.8 kJ/mol

atom x y z Fx Fy Fz
C1 0.2418 0.2400 0.0694 5136 -610 -819
S2 0.2810 0.0645 0.1028 1244 673 2721
O3 0.3030 0.0564 0.2583 -431 176 -2617
C4 0.1149 -0.0022 0.0907 -1790 -1318 39
O5 0.0408 0.0408 0.2048 1875 -319 -101
C6 0.1377 -0.1548 0.0977 -375 2423 -129
N7 0.1563 -0.2680 0.0997 119 -1067 18
C8 0.0438 0.0370 -0.0425 -602 -416 2224
Si9 -0.1227 -0.0533 -0.0771 369 743 -560
C10 -0.0886 -0.2145 -0.1628 110 1681 -2327
C11 -0.2150 -0.0879 0.0791 -2584 4091 -1627
C12 -0.2150 0.0690 -0.1926 -1035 -4073 -510
H13 0.3430 0.2950 0.1032 -2437 -1093 -553
H14 0.1597 0.2618 0.1240 -2414 1078 1630
H15 0.2331 0.2496 -0.0379 -233 208 -124
H16 0.1137 0.0421 0.2760 -1016 68 -798
H17 0.1135 0.0206 -0.1195 791 -173 -1240
H18 0.0250 0.1432 -0.0318 -111 245 -171
H19 -0.0357 -0.2812 -0.1014 587 -1032 562
H20 -0.1838 -0.2516 -0.1958 -578 -614 204
H21 -0.0364 -0.1982 -0.2634 -225 -162 1428
H22 -0.2349 0.0074 0.1398 275 -1120 -941
H23 -0.3139 -0.1244 0.0472 280 -186 330
H24 -0.1679 -0.1490 0.1418 1751 -2755 2353
H25 -0.2304 0.1565 -0.1423 -394 2397 938
H26 -0.3162 0.0226 -0.2222 1314 733 513
H27 -0.1601 0.0776 -0.2841 373 428 -446

Bond to hydrogen, length, relaxed length, force on H away from its neighbour:
C1–H13 0.1200 0.1088 -2711
C1–H14 0.1010 0.1088 3077
C1–H15 0.1081 0.1086 160
O5–H16 0.1019 0.0977 -1283
C8–H17 0.1051 0.1094 1459
C8–H18 0.1084 0.1091 242
C10–H19 0.1050 0.1089 1280
C10–H20 0.1074 0.1092 662
C10–H21 0.1145 0.1090 -1380
C11–H22 0.1147 0.1089 -1476
C11–H23 0.1101 0.1092 -285
C11–H24 0.0994 0.1090 4007
C12–H25 0.1021 0.1092 2576
C12–H26 0.1152 0.1091 -1581
C12–H27 0.1071 0.1092 607

## CC(=O)/C=N/CCC#N

Energy above the relaxed shape: 160.3 kJ/mol

atom x y z Fx Fy Fz
C1 0.1361 0.1979 -0.1274 -672 2138 687
C2 0.1856 0.0696 -0.1057 5187 -6979 364
O3 0.2971 0.0164 -0.1512 -3940 2716 1124
C4 0.1145 -0.0297 -0.0151 -2909 3468 2054
N5 0.0138 0.0259 0.0581 1717 -3618 -1703
C6 -0.0586 -0.0775 0.1468 60 3438 -1585
C7 -0.2010 -0.0928 0.1025 1293 4572 -4787
C8 -0.2122 -0.1409 -0.0395 405 -1722 -456
N9 -0.2137 -0.2004 -0.1409 -55 1290 1481
H10 0.1171 0.2532 -0.0348 308 -230 20
H11 0.2037 0.2487 -0.1891 596 922 -944
H12 0.0391 0.1876 -0.1673 -1136 84 -867
H13 0.1538 -0.1296 0.0025 -60 27 -411
H14 -0.0529 -0.0281 0.2394 -287 191 1477
H15 -0.0125 -0.1681 0.1502 1486 -2405 -5
H16 -0.2527 0.0076 0.0947 717 -748 478
H17 -0.2577 -0.1469 0.1603 -2710 -3141 3074

Bond to hydrogen, length, relaxed length, force on H away from its neighbour:
C1–H10 0.1095 0.1089 -153
C1–H11 0.1047 0.1085 1389
C1–H12 0.1054 0.1089 1366
C4–H13 0.1088 0.1093 -113
C6–H14 0.1051 0.1090 1375
C6–H15 0.1017 0.1095 2816
C7–H16 0.1132 0.1088 -1024
C7–H17 0.0974 0.1089 5148

## C=C(CC)CO/C=C/C(C)=O

Energy above the relaxed shape: 831.9 kJ/mol

atom x y z Fx Fy Fz
C1 0.1150 -0.2032 -0.2184 -7540 -2929 4316
C2 0.0172 -0.1465 -0.1230 1541 -4713 -5353
C3 -0.1150 -0.2210 -0.1001 654 366 3739
C4 -0.1318 -0.3669 -0.1644 -6306 2252 10157
C5 0.0204 -0.0110 -0.0779 4821 1974 -850
O6 0.0284 -0.0202 0.0646 -1026 4784 -768
C7 0.0368 0.1164 0.1134 -943 -10156 8106
C8 0.0464 0.2369 0.0896 -771 6231 -9561
C9 0.0362 0.3568 0.1646 1752 5192 -4738
C10 0.0474 0.3401 0.3079 -2287 4426 274
O11 0.0534 0.4880 0.0878 -1267 -7063 4498
H12 0.0889 -0.3203 -0.2472 1468 3470 307
H13 0.1876 -0.1373 -0.2315 3684 1728 -1315
H14 -0.1947 -0.1481 -0.1165 -243 -368 -959
H15 -0.1239 -0.2116 0.0194 157 -1112 -2029
H16 -0.2430 -0.4074 -0.1237 2737 1099 -1539
H17 -0.0682 -0.4293 -0.1230 3274 -2821 1255
H18 -0.1284 -0.3410 -0.2516 257 1225 -9741
H19 -0.0532 0.0505 -0.1333 -240 5 1246
H20 0.1339 0.0462 -0.1012 -2937 -1586 -164
H21 0.0296 0.0912 0.2269 248 465 -1509
H22 0.0360 0.2545 -0.0322 608 165 2704
H23 -0.0495 0.3041 0.3497 838 108 -107
H24 0.1277 0.2739 0.3206 1109 -471 963
H25 0.0569 0.4558 0.3270 415 -2270 1066

Bond to hydrogen, length, relaxed length, force on H away from its neighbour:
C1–H12 0.1234 0.1079 -3676
C1–H13 0.0989 0.1082 4029
C3–H14 0.1092 0.1094 76
C3–H15 0.1202 0.1092 -2116
C4–H16 0.1251 0.1088 -3288
C4–H17 0.0982 0.1089 4440
C4–H18 0.0910 0.1090 9689
C5–H19 0.1108 0.1094 -461
C5–H20 0.1292 0.1091 -3252
C7–H21 0.1165 0.1082 -1586
C8–H22 0.1235 0.1079 -2694
C10–H23 0.1115 0.1089 -803
C10–H24 0.1048 0.1090 1263
C10–H25 0.1177 0.1085 -2026

## C#C/C=C\OCC(=C)S(C)(=O)=O

Energy above the relaxed shape: 1075.9 kJ/mol

atom x y z Fx Fy Fz
C1 -0.1956 -0.3051 0.1580 22405 6376 -3159
C2 -0.0707 -0.2632 0.1324 -18049 -5180 2394
C3 0.0480 -0.2362 0.1226 12173 4048 -3038
C4 0.1019 -0.1637 0.0062 6528 -4959 14817
O5 0.0428 -0.1432 -0.0889 -11456 489 -11468
C6 0.0669 -0.0372 -0.1594 1970 8211 -6403
C7 0.0656 0.1137 -0.0995 1224 905 405
C8 0.1813 0.1872 -0.0880 -18745 11951 4123
S9 -0.0882 0.2000 -0.0705 3022 2984 7037
C10 -0.1411 0.1011 0.0690 -1204 3843 1129
O11 -0.1719 0.1647 -0.1761 -2024 494 -2762
O12 -0.0579 0.3438 0.0004 -1235 -5128 -3584
H13 -0.2775 -0.3258 0.1664 -15263 -3839 1590
H14 0.1163 -0.2673 0.2037 -21 458 -662
H15 0.1993 -0.1305 -0.0110 2462 163 1517
H16 0.1714 -0.0247 -0.2056 -629 -1266 1052
H17 0.0131 -0.0021 -0.2662 91 -2381 2758
H18 0.1916 0.2916 -0.0252 -807 -2472 -2218
H19 0.2486 0.1426 -0.0933 18408 -11430 -1923
H20 -0.1641 0.0079 0.0494 -711 -4683 -2129
H21 -0.0738 0.0916 0.1492 1165 731 820
H22 -0.2396 0.1333 0.1090 696 686 -297

Bond to hydrogen, length, relaxed length, force on H away from its neighbour:
C1–H13 0.0849 0.1060 15818
C3–H14 0.1105 0.1080 -628
C4–H15 0.1043 0.1084 2100
C6–H16 0.1149 0.1093 -1132
C6–H17 0.1246 0.1086 -3073
C8–H18 0.1223 0.1080 -3318
C8–H19 0.0809 0.1083 21738
C10–H20 0.0980 0.1087 5048
C10–H21 0.1051 0.1087 1305
C10–H22 0.1111 0.1088 -525

## C=C(C)/C(COC)=N/O

Energy above the relaxed shape: 15.3 kJ/mol

atom x y z Fx Fy Fz
C1 -0.1362 0.1184 0.1267 -30 -20 9
C2 -0.1348 0.0226 0.0331 15 23 2
C3 -0.2494 -0.0726 0.0155 2 -4 10
C4 -0.0186 0.0068 -0.0559 101 14 -72
C5 0.0963 0.1050 -0.0503 1390 -278 -1698
O6 0.1714 0.0928 0.0688 -45 8 -171
C7 0.2425 -0.0292 0.0744 20 -44 50
N8 -0.0235 -0.0942 -0.1355 9 -14 -29
O9 0.0904 -0.1053 -0.2162 -11 -42 -15
H10 -0.2218 0.1297 0.1917 11 -2 -10
H11 -0.0525 0.1846 0.1425 11 12 5
H12 -0.3288 -0.0491 0.0861 3 3 -2
H13 -0.2890 -0.0675 -0.0858 -4 -1 -6
H14 -0.2171 -0.1754 0.0314 -1 2 -3
H15 0.0562 0.2062 -0.0507 63 -11 -65
H16 0.1666 0.0906 -0.1463 -1504 333 2019
H17 0.1750 -0.1152 0.0723 5 12 -4
H18 0.2977 -0.0293 0.1679 -10 6 -11
H19 0.3123 -0.0377 -0.0094 -9 19 -14
H20 0.0696 -0.1826 -0.2690 -17 -17 0

Bond to hydrogen, length, relaxed length, force on H away from its neighbour:
C1–H10 0.1081 0.1081 -15
C1–H11 0.1079 0.1079 17
C3–H12 0.1088 0.1088 -3
C3–H13 0.1089 0.1089 7
C3–H14 0.1089 0.1089 -3
C5–H15 0.1089 0.1089 -33
C5–H16 0.1199 0.1089 -2539
C7–H17 0.1093 0.1093 -12
C7–H18 0.1086 0.1086 -15
C7–H19 0.1094 0.1094 4
O9–H20 0.0959 0.0959 17